# Bond strengths, computed (gas phase, 298.15 K, ±0.5 kcal/mol)

## CP(C)C=CC=CO

{"bond": "C-P", "radicals_formed": "methyl radical ([CH3]) + C[P]C=CC=CO", "bond_dissociation_enthalpy_kcal_per_mol": 68.1}
{"bond": "C-P", "radicals_formed": "C[P]C + [CH]=CC=CO", "bond_dissociation_enthalpy_kcal_per_mol": 86.0}
{"bond": "C-C", "radicals_formed": "[CH]=CP(C)C + [CH]=CO", "bond_dissociation_enthalpy_kcal_per_mol": 116.9}
{"bond": "C-O", "radicals_formed": "[CH]=CC=CP(C)C + hydroxyl radical ([OH])", "bond_dissociation_enthalpy_kcal_per_mol": 110.5}
{"bond": "C-H", "radicals_formed": "[CH2]P(C)C=CC=CO + hydrogen atom ([H])", "bond_dissociation_enthalpy_kcal_per_mol": 97.6}
{"bond": "C-H", "radicals_formed": "CP(C)[C]=CC=CO + hydrogen atom ([H])", "bond_dissociation_enthalpy_kcal_per_mol": 102.6}
{"bond": "C-H", "radicals_formed": "CP(C)C=[C]C=CO + hydrogen atom ([H])", "bond_dissociation_enthalpy_kcal_per_mol": 98.0}
{"bond": "C-H", "radicals_formed": "CP(C)C=C[C]=CO + hydrogen atom ([H])", "bond_dissociation_enthalpy_kcal_per_mol": 104.1}
{"bond": "C-H", "radicals_formed": "CP(C)C=CC=[C]O + hydrogen atom ([H])", "bond_dissociation_enthalpy_kcal_per_mol": 110.2}
{"bond": "O-H", "radicals_formed": "CP(C)C=CC=C[O] + hydrogen atom ([H])", "bond_dissociation_enthalpy_kcal_per_mol": 74.6}

## CP(C)C=CC=CS

{"bond": "C-P", "radicals_formed": "methyl radical ([CH3]) + C[P]C=CC=CS", "bond_dissociation_enthalpy_kcal_per_mol": 67.5}
{"bond": "C-P", "radicals_formed": "C[P]C + [CH]=CC=CS", "bond_dissociation_enthalpy_kcal_per_mol": 85.9}
{"bond": "C-C", "radicals_formed": "[CH]=CP(C)C + [CH]=CS", "bond_dissociation_enthalpy_kcal_per_mol": 116.0}
{"bond": "C-S", "radicals_formed": "[CH]=CC=CP(C)C + sulfanyl radical ([SH])", "bond_dissociation_enthalpy_kcal_per_mol": 88.0}
{"bond": "C-H", "radicals_formed": "[CH2]P(C)C=CC=CS + hydrogen atom ([H])", "bond_dissociation_enthalpy_kcal_per_mol": 97.7}
{"bond": "C-H", "radicals_formed": "CP(C)[C]=CC=CS + hydrogen atom ([H])", "bond_dissociation_enthalpy_kcal_per_mol": 102.5}
{"bond": "C-H", "radicals_formed": "CP(C)C=[C]C=CS + hydrogen atom ([H])", "bond_dissociation_enthalpy_kcal_per_mol": 95.9}
{"bond": "C-H", "radicals_formed": "CP(C)C=C[C]=CS + hydrogen atom ([H])", "bond_dissociation_enthalpy_kcal_per_mol": 101.6}
{"bond": "C-H", "radicals_formed": "CP(C)C=CC=[C]S + hydrogen atom ([H])", "bond_dissociation_enthalpy_kcal_per_mol": 105.6}
{"bond": "S-H", "radicals_formed": "CP(C)C=CC=C[S] + hydrogen atom ([H])", "bond_dissociation_enthalpy_kcal_per_mol": 76.2}

## CSC=CC=CC(=O)O

{"bond": "C-S", "radicals_formed": "methyl radical ([CH3]) + O=C(O)C=CC=C[S]", "bond_dissociation_enthalpy_kcal_per_mol": 66.2}
{"bond": "C-S", "radicals_formed": "C[S] + [CH]=CC=CC(=O)O", "bond_dissociation_enthalpy_kcal_per_mol": 88.2}
{"bond": "C-C", "radicals_formed": "[CH]=CSC + [CH]=CC(=O)O", "bond_dissociation_enthalpy_kcal_per_mol": 121.0}
{"bond": "C-C", "radicals_formed": "[CH]=CC=CSC + O=[C]O", "bond_dissociation_enthalpy_kcal_per_mol": 106.7}
{"bond": "C-O", "radicals_formed": "CSC=CC=C[C]=O + hydroxyl radical ([OH])", "bond_dissociation_enthalpy_kcal_per_mol": 108.6}
{"bond": "C-H", "radicals_formed": "[CH2]SC=CC=CC(=O)O + hydrogen atom ([H])", "bond_dissociation_enthalpy_kcal_per_mol": 95.8}
{"bond": "C-H", "radicals_formed": "CS[C]=CC=CC(=O)O + hydrogen atom ([H])", "bond_dissociation_enthalpy_kcal_per_mol": 105.4}
{"bond": "C-H", "radicals_formed": "CSC=[C]C=CC(=O)O + hydrogen atom ([H])", "bond_dissociation_enthalpy_kcal_per_mol": 102.7}
{"bond": "C-H", "radicals_formed": "CSC=C[C]=CC(=O)O + hydrogen atom ([H])", "bond_dissociation_enthalpy_kcal_per_mol": 103.2}
{"bond": "C-H", "radicals_formed": "CSC=CC=[C]C(=O)O + hydrogen atom ([H])", "bond_dissociation_enthalpy_kcal_per_mol": 112.8}
{"bond": "O-H", "radicals_formed": "CSC=CC=CC([O])=O + hydrogen atom ([H])", "bond_dissociation_enthalpy_kcal_per_mol": 109.3}

## CSC=CC=CC=O

{"bond": "C-S", "radicals_formed": "methyl radical ([CH3]) + O=CC=CC=C[S]", "bond_dissociation_enthalpy_kcal_per_mol": 65.2}
{"bond": "C-S", "radicals_formed": "C[S] + [CH]=CC=CC=O", "bond_dissociation_enthalpy_kcal_per_mol": 87.0}
{"bond": "C-C", "radicals_formed": "[CH]=CSC + [CH]=CC=O", "bond_dissociation_enthalpy_kcal_per_mol": 119.7}
{"bond": "C-C", "radicals_formed": "[CH]=CC=CSC + formyl radical ([CH]=O)", "bond_dissociation_enthalpy_kcal_per_mol": 98.2}
{"bond": "C-H", "radicals_formed": "[CH2]SC=CC=CC=O + hydrogen atom ([H])", "bond_dissociation_enthalpy_kcal_per_mol": 93.9}
{"bond": "C-H", "radicals_formed": "CS[C]=CC=CC=O + hydrogen atom ([H])", "bond_dissociation_enthalpy_kcal_per_mol": 103.8}
{"bond": "C-H", "radicals_formed": "CSC=[C]C=CC=O + hydrogen atom ([H])", "bond_dissociation_enthalpy_kcal_per_mol": 101.5}
{"bond": "C-H", "radicals_formed": "CSC=C[C]=CC=O + hydrogen atom ([H])", "bond_dissociation_enthalpy_kcal_per_mol": 99.8}
{"bond": "C-H", "radicals_formed": "CSC=CC=[C]C=O + hydrogen atom ([H])", "bond_dissociation_enthalpy_kcal_per_mol": 112.2}
{"bond": "C-H", "radicals_formed": "CSC=CC=C[C]=O + hydrogen atom ([H])", "bond_dissociation_enthalpy_kcal_per_mol": 89.2}

## N#CC=CC=CB(O)O

{"bond": "C-C", "radicals_formed": "[C]#N + [CH]=CC=CB(O)O", "bond_dissociation_enthalpy_kcal_per_mol": 133.4}
{"bond": "C-C", "radicals_formed": "[CH]=CC#N + [CH]=CB(O)O", "bond_dissociation_enthalpy_kcal_per_mol": 117.7}
{"bond": "C-B", "radicals_formed": "[CH]=CC=CC#N + O[B]O", "bond_dissociation_enthalpy_kcal_per_mol": 116.8}
{"bond": "B-O", "radicals_formed": "N#CC=CC=C[B]O + hydroxyl radical ([OH])", "bond_dissociation_enthalpy_kcal_per_mol": 145.4}
{"bond": "C-H", "radicals_formed": "N#C[C]=CC=CB(O)O + hydrogen atom ([H])", "bond_dissociation_enthalpy_kcal_per_mol": 107.6}
{"bond": "C-H", "radicals_formed": "N#CC=[C]C=CB(O)O + hydrogen atom ([H])", "bond_dissociation_enthalpy_kcal_per_mol": 102.5}
{"bond": "C-H", "radicals_formed": "N#CC=C[C]=CB(O)O + hydrogen atom ([H])", "bond_dissociation_enthalpy_kcal_per_mol": 96.6}
{"bond": "C-H", "radicals_formed": "N#CC=CC=[C]B(O)O + hydrogen atom ([H])", "bond_dissociation_enthalpy_kcal_per_mol": 104.9}
{"bond": "O-H", "radicals_formed": "N#CC=CC=CB([O])O + hydrogen atom ([H])", "bond_dissociation_enthalpy_kcal_per_mol": 115.5}

## N#CC=CC=CC=O

{"bond": "C-C", "radicals_formed": "[C]#N + [CH]=CC=CC=O", "bond_dissociation_enthalpy_kcal_per_mol": 132.3}
{"bond": "C-C", "radicals_formed": "[CH]=CC#N + [CH]=CC=O", "bond_dissociation_enthalpy_kcal_per_mol": 120.3}
{"bond": "C-C", "radicals_formed": "[CH]=CC=CC#N + formyl radical ([CH]=O)", "bond_dissociation_enthalpy_kcal_per_mol": 97.3}
{"bond": "C-H", "radicals_formed": "N#C[C]=CC=CC=O + hydrogen atom ([H])", "bond_dissociation_enthalpy_kcal_per_mol": 107.9}
{"bond": "C-H", "radicals_formed": "N#CC=[C]C=CC=O + hydrogen atom ([H])", "bond_dissociation_enthalpy_kcal_per_mol": 102.4}
{"bond": "C-H", "radicals_formed": "N#CC=C[C]=CC=O + hydrogen atom ([H])", "bond_dissociation_enthalpy_kcal_per_mol": 100.2}
{"bond": "C-H", "radicals_formed": "N#CC=CC=[C]C=O + hydrogen atom ([H])", "bond_dissociation_enthalpy_kcal_per_mol": 113.4}
{"bond": "C-H", "radicals_formed": "N#CC=CC=C[C]=O + hydrogen atom ([H])", "bond_dissociation_enthalpy_kcal_per_mol": 91.1}

## N#CC=CC=CCN

{"bond": "C-C", "radicals_formed": "[C]#N + [CH]=CC=CCN", "bond_dissociation_enthalpy_kcal_per_mol": 134.5}
{"bond": "C-C", "radicals_formed": "[CH]=CC#N + [CH]=CCN", "bond_dissociation_enthalpy_kcal_per_mol": 121.1}
{"bond": "C-C", "radicals_formed": "[CH]=CC=CC#N + [CH2]N", "bond_dissociation_enthalpy_kcal_per_mol": 95.4}
{"bond": "C-N", "radicals_formed": "[CH2]C=CC=CC#N + amino radical ([NH2])", "bond_dissociation_enthalpy_kcal_per_mol": 64.7}
{"bond": "C-H", "radicals_formed": "N#C[C]=CC=CCN + hydrogen atom ([H])", "bond_dissociation_enthalpy_kcal_per_mol": 108.2}
{"bond": "C-H", "radicals_formed": "N#CC=[C]C=CCN + hydrogen atom ([H])", "bond_dissociation_enthalpy_kcal_per_mol": 105.1}
{"bond": "C-H", "radicals_formed": "N#CC=C[C]=CCN + hydrogen atom ([H])", "bond_dissociation_enthalpy_kcal_per_mol": 99.6}
{"bond": "C-H", "radicals_formed": "N#CC=CC=[C]CN + hydrogen atom ([H])", "bond_dissociation_enthalpy_kcal_per_mol": 109.5}
{"bond": "C-H", "radicals_formed": "N#CC=CC=C[CH]N + hydrogen atom ([H])", "bond_dissociation_enthalpy_kcal_per_mol": 69.9}
{"bond": "N-H", "radicals_formed": "N#CC=CC=CC[NH] + hydrogen atom ([H])", "bond_dissociation_enthalpy_kcal_per_mol": 100.6}

## N#CC=CC=CN

{"bond": "C-C", "radicals_formed": "[C]#N + [CH]=CC=CN", "bond_dissociation_enthalpy_kcal_per_mol": 136.6}
{"bond": "C-C", "radicals_formed": "[CH]=CC#N + [CH]=CN", "bond_dissociation_enthalpy_kcal_per_mol": 124.6}
{"bond": "C-N", "radicals_formed": "[CH]=CC=CC#N + amino radical ([NH2])", "bond_dissociation_enthalpy_kcal_per_mol": 106.4}
{"bond": "C-H", "radicals_formed": "N#C[C]=CC=CN + hydrogen atom ([H])", "bond_dissociation_enthalpy_kcal_per_mol": 108.2}
{"bond": "C-H", "radicals_formed": "N#CC=[C]C=CN + hydrogen atom ([H])", "bond_dissociation_enthalpy_kcal_per_mol": 103.6}
{"bond": "C-H", "radicals_formed": "N#CC=C[C]=CN + hydrogen atom ([H])", "bond_dissociation_enthalpy_kcal_per_mol": 105.4}
{"bond": "C-H", "radicals_formed": "N#CC=CC=[C]N + hydrogen atom ([H])", "bond_dissociation_enthalpy_kcal_per_mol": 108.3}
{"bond": "N-H", "radicals_formed": "N#CC=CC=C[NH] + hydrogen atom ([H])", "bond_dissociation_enthalpy_kcal_per_mol": 83.9}